Hydrolysis of the C(=O)-O bond with O by substituent (calculated, gas phase, 298.15 K, ±4 kJ/mol)

| substituent | molecule | product | reaction enthalpy (kJ/mol) |
| --- | --- | --- | --- |
| methoxymethyl | C=CC(COC)OC(=O)CCC#N | C=CC(O)COC + N#CCCC(=O)O | 9.0 |
| 4-cyanophenyl | C=CC(OC(=O)CCC#N)c1ccc(C#N)cc1 | C=CC(O)c1ccc(C#N)cc1 + N#CCCC(=O)O | 11.3 |
| hydroxy | C=CC(O)OC(=O)CCC#N | C=CC(O)O + N#CCCC(=O)O | 12.3 |
| cyclobutyl | C=CC(OC(=O)CCC#N)C1CCC1 | C=CC(O)C1CCC1 + N#CCCC(=O)O | 16.0 |
| H | C=CCOC(=O)CCC#N | C=CCO + N#CCCC(=O)O | 17.1 |